Tautomers, computed (gas phase, 298.15 K, ±1.5 kJ/mol):

tautomer A: tautomer B; ΔH (A to B) (kJ/mol); ΔG (A to B) (kJ/mol)
CC(N)=C(O)OCF: CC(N)C(=O)OCF; -93.8; -93.6
C=C(N)C(O)OCF: CC(N)C(=O)OCF; -81.2; -83.7
CC(=N)C(O)OCF: CC(N)C(=O)OCF; -59.0; -59.8
C=NC(O)=CS(C)(=O)=O: C=NC(=O)CS(C)(=O)=O; -29.7; -32.0
COC1CN=C1O: COC1CNC1=O; -66.0; -66.9
COC1=C(O)NC1: COC1CNC1=O; -133.0; -132.1
CCCCC=C(N)O: CCCCCC(N)=O; -101.0; -101.3
CCCCCC(=N)O: CCCCCC(N)=O; -47.9; -50.8
N#Cc1c[nH]ccc1=S: N#Cc1cnccc1S; -34.3; -34.8
N#CC1C=NC=CC1=S: N#Cc1cnccc1S; -139.1; -137.6
CP(C)C=C(O)Br: CP(C)CC(=O)Br; -72.0; -70.9